Conformers, calculated (isolated molecules, atoms numbered as in the SMILES, hydrogens last, machine-learned potential, ±0.4 kJ/mol)

CS[C@@H]1C[C@H]1OC[C@@H]1CCS[C@@H]1S(C)(=O)=O:

conformer: shape | energy above the lowest (kJ/mol)
- 1: C1-S2-C3-C4 -72°; C4-C5-O6-C7 149°; C5-O6-C7-C8 -180°; O6-C7-C8-C9 -172°; S11-C12-S13-C14 49° | 0.00
- 2: C1-S2-C3-C4 -73°; C4-C5-O6-C7 167°; C5-O6-C7-C8 -76°; O6-C7-C8-C9 -64°; S11-C12-S13-C14 50° | 7.24
- 3: C1-S2-C3-C4 -71°; C4-C5-O6-C7 -77°; C5-O6-C7-C8 -180°; O6-C7-C8-C9 46°; S11-C12-S13-C14 -63° | 7.64
- 4: C1-S2-C3-C4 145°; C4-C5-O6-C7 150°; C5-O6-C7-C8 -179°; O6-C7-C8-C9 -65°; S11-C12-S13-C14 -61° | 10.11
- 5: C1-S2-C3-C4 -70°; C4-C5-O6-C7 155°; C5-O6-C7-C8 161°; O6-C7-C8-C9 43°; S11-C12-S13-C14 56° | 13.00

CS[C@@H]1C[C@]2(C(=O)OCS)CC[C@@H](C)CN[C@@]2(C(C)=O)C1:

- 1: C1-S2-C3-C4 64°; C4-C5-C6-O7 99°; C5-C6-O8-C9 170°; C6-O8-C9-S10 -76°; O8-C9-S10-H30 -78°; hydrogen bond N16-H···O7 2.10 Å | 0.00
- 2: C1-S2-C3-C4 63°; C4-C5-C6-O7 94°; C5-C6-O8-C9 -179°; C6-O8-C9-S10 77°; O8-C9-S10-H30 79°; hydrogen bond N16-H···O7 2.13 Å | 0.37
- 3: C1-S2-C3-C4 -61°; C4-C5-C6-O7 103°; C5-C6-O8-C9 173°; C6-O8-C9-S10 -77°; O8-C9-S10-H30 81°; hydrogen bond N16-H···O7 2.13 Å | 8.52
- 4: C1-S2-C3-C4 65°; C4-C5-C6-O7 -137°; C5-C6-O8-C9 178°; C6-O8-C9-S10 -80°; O8-C9-S10-H30 76° | 14.89
- 5: C1-S2-C3-C4 -58°; C4-C5-C6-O7 -22°; C5-C6-O8-C9 177°; C6-O8-C9-S10 -179°; O8-C9-S10-H30 -77° | 20.55